Calculated reaction enthalpies from bond strengths (isolated molecules, 298.15 K, bond dissociation enthalpies in kJ/mol, ±2 kJ/mol):

O=C(CF)SCCl + [H][H] → Cl + CSC(=O)CF
Broken: Cl-C in O=C(CF)SCCl 315.3, H-H in [H][H] 435.4
Formed: Cl-H in Cl 431.1, C-H in CSC(=O)CF 401.3
ΔH = 750.7 - 832.4 = -81.7 kJ/mol

O=C(CS)SCc1cccs1 + [H][H] → Cc1cccs1 + O=C(S)CS
Broken: C-S in O=C(CS)SCc1cccs1 248.8, H-H in [H][H] 435.4
Formed: C-H in Cc1cccs1 364.0, S-H in O=C(S)CS 355.8
ΔH = 684.2 - 719.8 = -35.6 kJ/mol

O=C(Cc1ccc(Cl)cc1)SCc1ccco1 + Br → BrCc1ccco1 + O=C(S)Cc1ccc(Cl)cc1
Broken: C-S in O=C(Cc1ccc(Cl)cc1)SCc1ccco1 262.0, Br-H in Br 364.7
Formed: C-Br in BrCc1ccco1 227.9, S-H in O=C(S)Cc1ccc(Cl)cc1 371.4
ΔH = 626.7 - 599.3 = 27.4 kJ/mol

O=C(O)CC(=O)SCCl + CCl → CCC(=O)SCCl + O=C(O)Cl
Broken: C-C in O=C(O)CC(=O)SCCl 352.0, C-Cl in CCl 349.7
Formed: C-C in CCC(=O)SCCl 357.4, C-Cl in O=C(O)Cl 352.0
ΔH = 701.7 - 709.4 = -7.7 kJ/mol

O=C(O)CCSC(=O)CS + S → O=C(O)CCS + O=C(S)CS
Broken: C-S in O=C(O)CCSC(=O)CS 313.8, S-H in S 380.5
Formed: C-S in O=C(O)CCS 315.1, S-H in O=C(S)CS 355.8
ΔH = 694.3 - 670.9 = 23.4 kJ/mol